Relaxed molecules: computed positions (Å); atoms in no particular order

{"atoms": ["C", "H", "C", "O", "H", "C", "C", "N", "H", "C", "N", "C", "H", "H", "H", "H", "H", "H", "C", "H", "C"],
 "positions": [[0.142, 0.219, 0.673], [0.432, 1.398, -1.106], [-0.171, 1.304, 1.596], [-1.083, 3.299, 2.193], [-1.801, 1.558, -0.4], [0.241, -1.08, 1.183], [0.767, -0.666, -1.5], [-0.926, 2.349, 1.355], [-2.665, 2.893, 0.425], [0.837, -1.962, -0.984], [1.111, -3.044, -1.814], [-1.699, 2.506, 0.117], [0.234, 1.298, 2.598], [-1.203, 3.239, -0.513], [0.627, -3.149, 0.794], [0.991, -0.494, -2.544], [1.62, -2.818, -2.652], [0.041, -1.251, 2.234], [0.434, 0.404, -0.684], [1.496, -3.848, -1.348], [0.574, -2.153, 0.374]]}

Bonds of each atom but hydrogen, with their lengths:
C1: C3 1.458, C6 1.399, C19 1.400
C3: C1 1.458, N8 1.312, H13 1.081
O4: N8 1.276
C6: C1 1.399, H18 1.083, C21 1.384
C7: C10 1.397, H16 1.082, C19 1.386
N8: C3 1.312, O4 1.276, C12 1.468
C10: C7 1.397, N11 1.391, C21 1.396
N11: C10 1.391, H17 1.006, H20 1.006
C12: H5 1.085, N8 1.468, H9 1.085, H14 1.086
C19: C1 1.400, H2 1.080, C7 1.386
C21: C6 1.384, C10 1.396, H15 1.082

Double bond: C3=N8
Aromatic bonds: C1:C6, C1:C19, C6:C21, C7:C10, C7:C19, C10:C21

SMILES: C/[N+]([O-])=C\c1ccc(N)cc1

Atoms in the order of the SMILES: C12, N8, O4, C3, C1, C6, C21, C10, N11, C7, C19


{"atoms": ["S", "H", "H", "C", "H", "C", "O", "H", "C"],
 "positions": [[1.078, -0.686, -2.137], [-0.308, 1.033, -1.275], [1.515, -1.689, -1.367], [-0.781, 0.621, 1.267], [0.492, -1.094, 0.807], [0.031, -0.212, 0.382], [-0.966, 0.386, 2.441], [-1.236, 1.508, 0.788], [0.176, 0.136, -0.905]]}

Bonds of each atom but hydrogen, with their lengths:
S1: H3 1.338, C9 1.734
C4: C6 1.462, O7 1.211, H8 1.106
C6: C4 1.462, H5 1.082, C9 1.341
O7: C4 1.211
C9: S1 1.734, H2 1.084, C6 1.341

Double bonds: C4=O7, C6=C9

SMILES: O=C/C=C/S

Atoms in the order of the SMILES: O7, C4, C6, C9, S1